Conformers (computed, isolated molecules, atoms numbered as in the SMILES, hydrogens last, ±0.1 kcal/mol)

COC(=O)C/C=C/CCl

conformer: shape, relative energy (kcal/mol)
1: C1-O2-C3-O4 1°; O2-C3-C5-C6 -169°; C3-C5-C6-C7 129°; C6-C7-C8-Cl9 -118°, 0.00
2: C1-O2-C3-O4 0°; O2-C3-C5-C6 163°; C3-C5-C6-C7 -128°; C6-C7-C8-Cl9 -118°, 0.22
3: C1-O2-C3-O4 -1°; O2-C3-C5-C6 -53°; C3-C5-C6-C7 -117°; C6-C7-C8-Cl9 -118°, 0.57

COC(=O)C/C=C\CN[N+](=O)[O-]

1: C1-O2-C3-O4 1°; O2-C3-C5-C6 108°; C3-C5-C6-C7 85°; C6-C7-C8-N9 -93°; C7-C8-N9-N10 -63°; hydrogen bond N9-H···O4 2.06 Å, 0.00
2: C1-O2-C3-O4 -1°; O2-C3-C5-C6 153°; C3-C5-C6-C7 78°; C6-C7-C8-N9 -101°; C7-C8-N9-N10 -179°; hydrogen bond N9-H···O4 2.08 Å, 0.74
3: C1-O2-C3-O4 -1°; O2-C3-C5-C6 -97°; C3-C5-C6-C7 -74°; C6-C7-C8-N9 -14°; C7-C8-N9-N10 -71°; hydrogen bond N9-H···O4 1.94 Å, 1.25
4: C1-O2-C3-O4 0°; O2-C3-C5-C6 124°; C3-C5-C6-C7 79°; C6-C7-C8-N9 118°; C7-C8-N9-N10 -65°, 2.39
5: C1-O2-C3-O4 1°; O2-C3-C5-C6 -165°; C3-C5-C6-C7 138°; C6-C7-C8-N9 110°; C7-C8-N9-N10 -64°, 2.63

COC(=O)C/C=C/COP(=O)(OC)OC

1: C1-O2-C3-O4 -1°; O2-C3-C5-C6 169°; C3-C5-C6-C7 -125°; C6-C7-C8-O9 -4°; C7-C8-O9-P10 -118°, 0.00
2: C1-O2-C3-O4 1°; O2-C3-C5-C6 178°; C3-C5-C6-C7 -122°; C6-C7-C8-O9 -117°; C7-C8-O9-P10 114°, 0.58
3: C1-O2-C3-O4 1°; O2-C3-C5-C6 -153°; C3-C5-C6-C7 -113°; C6-C7-C8-O9 -102°; C7-C8-O9-P10 99°, 0.88
4: C1-O2-C3-O4 0°; O2-C3-C5-C6 -172°; C3-C5-C6-C7 128°; C6-C7-C8-O9 -123°; C7-C8-O9-P10 -174°, 1.10
5: C1-O2-C3-O4 0°; O2-C3-C5-C6 169°; C3-C5-C6-C7 -127°; C6-C7-C8-O9 125°; C7-C8-O9-P10 -161°, 1.73